## Calculated isomers (gas phase, 298.15 K, ±1.2 kJ/mol)

### C12H12O5

isomer: enthalpy above the lowest of these (kJ/mol)
O=C(O)C[C@@H](O)/C=C/C(=O)Oc1ccccc1: 0.0
O=C(O)C[C@@H](O)/C=C\C(=O)Oc1ccccc1: 3.0

### C16H20N2O4S

C=COc1cc(O[C@@H]2C[C@@H]3CNCS[C@H]3C2)nc(C(=O)OC)c1: 0.0
C=COc1cc(O[C@@H]2C[C@@H]3CNCS[C@@H]3C2)nc(C(=O)OC)c1: 3.2
C=COc1cc(O[C@@H]2C[C@H]3CNCS[C@H]3C2)nc(C(=O)OC)c1: 6.7
C=COc1cc(O[C@@H]2C[C@H]3CNCS[C@@H]3C2)nc(C(=O)OC)c1: 8.9

### C4H4N2O2

N#C[C@@H]1C(=O)N[C@@H]1O: 0.0
N#C[C@@H]1C(=O)N[C@H]1O: 4.2

### C14H20ClN5O2

NC(=O)N(O)[C@@H]1CCCCc2nc3c(nc21)N[C@@H](Cl)CCC3: 0.0
NC(=O)N(O)[C@@H]1CCCCc2nc3c(nc21)N[C@H](Cl)CCC3: 15.6